## Calculated conformers (isolated molecules, atoms numbered as in the SMILES, hydrogens last, from a machine-learned potential, ±0.1 kcal/mol)

### C#CC[S@](C)=O

conformer: shape; energy above the lowest (kcal/mol)
1: C2-C3-S4-C5 -67°; 0.00
2: C2-C3-S4-C5 55°; 1.14
3: C2-C3-S4-C5 -177°; 2.07

### C#CCc1ccc(C(F)(F)F)cc1

conformer: shape | energy above the lowest (kcal/mol)
1: C2-C3-C4-C5 -89°; C6-C7-C8-F9 -89° | 0.00
2: C2-C3-C4-C5 -90°; C6-C7-C8-F9 -31° | 0.02

### C(#CC1CCC1)CC1CC1

conformer: shape; energy above the lowest (kcal/mol)
1: C1-C7-C8-C9 -36°; 0.00
2: C1-C7-C8-C9 -35°; 0.07
3: C1-C7-C8-C9 -84°; 0.48
4: C1-C7-C8-C9 84°; 0.49
5: C1-C7-C8-C9 -36°; 0.65

### C(#CC1CCC1)Cc1ccco1

1: C1-C7-C8-C9 0°; 0.00
2: C1-C7-C8-C9 -2°; 0.01
3: C1-C7-C8-C9 -66°; 1.80
4: C1-C7-C8-C9 -62°; 1.85
5: C1-C7-C8-C9 60°; 1.89

### C(#CCC1CCC1)Cc1ccccc1

conformer: shape | energy above the lowest (kcal/mol)
1: C2-C3-C4-C5 -66°; C1-C8-C9-C10 178° | 0.00
2: C2-C3-C4-C5 53°; C1-C8-C9-C10 -96° | 0.15
3: C2-C3-C4-C5 53°; C1-C8-C9-C10 -89° | 0.38
4: C2-C3-C4-C5 171°; C1-C8-C9-C10 -91° | 0.50
5: C2-C3-C4-C5 -68°; C1-C8-C9-C10 -90° | 0.57

### C(#CCc1ccccc1)CCc1ccccc1

1: C2-C3-C4-C5 175°; C1-C10-C11-C12 180°; C10-C11-C12-C13 -89° | 0.00
2: C2-C3-C4-C5 -174°; C1-C10-C11-C12 179°; C10-C11-C12-C13 -83° | 0.05
3: C2-C3-C4-C5 -140°; C1-C10-C11-C12 179°; C10-C11-C12-C13 91° | 0.20
4: C2-C3-C4-C5 -56°; C1-C10-C11-C12 -179°; C10-C11-C12-C13 -88° | 0.44
5: C2-C3-C4-C5 99°; C1-C10-C11-C12 179°; C10-C11-C12-C13 -83° | 0.50